Bonds broken and formed (computed, gas phase, 298.15 K, bond dissociation enthalpies in kJ/mol, ±2 kJ/mol):

CC(C)c1cscc1Br + chloromethane, CCl → CC(C)(C)c1cscc1Br + hydrogen chloride, Cl; broken C-H in CC(C)c1cscc1Br 375.2, C-Cl in chloromethane, CCl 349.7; formed C-C in CC(C)(C)c1cscc1Br 328.7, H-Cl in hydrogen chloride, Cl 431.1; ΔH 724.9 - 759.8 = -34.9 kJ/mol